**Bond strengths of C[N+]([O-])=C[SiH3], computed (isolated molecules, 298.15 K, ±0.017 eV)**

bond: radicals formed | bond dissociation enthalpy (eV)
Si-H: C[N+]([O-])=C[SiH2] + [H] | 3.873
C-H: [CH2][N+]([O-])=C[SiH3] + [H] | 4.126
C-Si: [CH]=[N+](C)[O-] + [SiH3] | 4.502
C-H: C[N+]([O-])=[C][SiH3] + [H] | 4.719